Enthalpies of isomers of C6H9F4NO, calculated (isolated molecules, 298.15 K, machine-learned potential, ±0.2 kcal/mol)

isomer,relative enthalpy (kcal/mol)
CC(F)(F)[C@H]1OCN[C@@H]1C(F)F,0.0
CC(F)(F)[C@H]1OCN[C@H]1C(F)F,3.9